Bond strengths of CC(=O)c1ccnc(C=O)c1 (computed, gas phase, 298.15 K, ±2 kJ/mol)

bond: radicals formed, bond dissociation enthalpy (kJ/mol)
C-C: [CH3] + O=[C]c1ccnc(C=O)c1, 364
C-C: C[C]=O + O=Cc1c[c]ccn1, 403
C-C: CC(=O)c1c[c]ncc1 + [CH]=O, 394
C-H: [CH2]C(=O)c1ccnc(C=O)c1 + [H], 403
C-H: CC(=O)c1[c]cnc(C=O)c1 + [H], 477
C-H: CC(=O)c1c[c]nc(C=O)c1 + [H], 455
C-H: CC(=O)c1ccnc([C]=O)c1 + [H], 392
C-H: CC(=O)c1[c]c(C=O)ncc1 + [H], 479